# Interaction energies, computed (isolated molecules, molecules kept rigid in the shapes that they have in contact, zero with the same shapes far apart, from a machine-learned potential, ±0.1 kcal/mol)

## OC[SiH3] and ClC(Cl)Cl, Si···Cl

distance (Å): energy (kcal/mol)
- 3.70: -3.5
- 3.90: -5.1
- 4.10: -5.5
- 4.30: -5.2
- 4.50: -4.7
- 4.80: -3.7
- 5.10: -2.8
- 5.60: -1.7
- 6.10: -1.0
- 7.10: -0.4
- 8.10: -0.2
- 10.10: 0.0

## N[C@@H](O)C[SiH3] and NC=O, H···O

- 1.46: -3.7
- 1.66: -11.0
- 1.86: -12.5
- 2.06: -11.7
- 2.26: -10.1
- 2.56: -7.5
- 2.86: -5.4
- 3.36: -3.1
- 3.86: -1.8
- 4.86: -0.6
- 5.86: -0.2
- 7.86: 0.0

## ClC/C=C/Br and CCl, Br···C

- 3.54: -2.0
- 3.74: -3.1
- 3.94: -3.4
- 4.14: -3.2
- 4.34: -2.9
- 4.64: -2.3
- 4.94: -1.8
- 5.44: -1.1
- 5.94: -0.7
- 6.94: -0.3
- 7.94: -0.1
- 9.94: 0.0

## C=C[C@@H](O)OC and C=C, H···C

- 2.06: -1.9
- 2.26: -3.5
- 2.46: -3.9
- 2.66: -3.7
- 2.86: -3.2
- 3.16: -2.5
- 3.46: -1.8
- 3.96: -1.0
- 4.46: -0.6
- 5.46: -0.2
- 6.46: -0.1
- 8.46: 0.0

## C[S@@](=O)CCS and CS, S···S

- 3.74: -3.0
- 3.94: -5.2
- 4.14: -5.7
- 4.34: -5.4
- 4.54: -4.8
- 4.84: -3.8
- 5.14: -2.9
- 5.64: -1.8
- 6.14: -1.2
- 7.14: -0.6
- 8.14: -0.3
- 10.14: -0.1

## CS[C@@H]1C[N@@]1[SiH3] and NC=O, Si···O

- 2.77: -6.2
- 2.97: -9.5
- 3.17: -10.3
- 3.37: -9.8
- 3.57: -8.8
- 3.87: -7.0
- 4.17: -5.5
- 4.67: -3.5
- 5.17: -2.2
- 6.17: -1.0
- 7.17: -0.5
- 9.17: -0.2